# Geometry (calculated, gas phase, Å, at the energy minimum)

36
C13H20N2O
H 2.076 2.456 2.192
C 0.600 -0.020 2.261
H 1.474 3.841 -0.589
H 2.729 0.154 2.517
H -1.677 -0.723 -0.300
H 0.809 -2.595 -2.301
H 2.991 2.003 0.762
H -0.573 -2.660 1.781
H -0.766 3.888 -1.714
C 1.992 0.345 1.737
C -0.083 -2.315 -1.736
C -0.550 0.170 1.251
C -1.040 -1.700 -2.739
H -1.725 -3.030 0.504
H -1.462 0.326 1.838
C 2.065 1.811 1.308
N 0.759 3.163 -0.406
H 0.606 -1.047 2.628
C -0.303 1.403 0.434
H 1.057 -1.985 0.041
C -1.163 2.059 -0.500
H -0.511 0.247 -2.260
H -2.185 -1.942 1.808
H -1.624 0.049 -3.548
C 0.874 2.110 0.465
N -0.929 -0.357 -2.947
C -0.856 -1.046 0.349
C 0.317 -1.441 -0.551
H 2.256 -0.285 0.889
H 0.395 0.613 3.128
O -1.817 -2.386 -3.378
C -0.477 3.139 -0.999
H -0.546 -3.245 -1.410
C -1.362 -2.237 1.157
H 0.824 -0.543 -0.913
H -2.172 1.783 -0.759

Structure: C[C@H](CCC(N)=O)[C@H]1CCCc2[nH]ccc21

16
C5H6ClNO3
C 0.380 0.405 0.763
H 1.043 -0.768 -1.335
C -1.110 -1.495 -2.860
N -1.082 -1.914 -3.937
H -1.276 0.088 -1.510
O 0.544 1.249 -0.073
Cl 2.345 2.212 2.606
O 0.327 0.606 2.090
H -1.909 -1.461 -0.932
H 0.430 -2.353 -0.810
C 0.235 -1.286 -0.826
H 0.196 2.641 1.786
C -1.103 -0.986 -1.491
C 0.599 1.926 2.493
H 0.181 2.031 3.485
O 0.200 -0.896 0.552

Structure: N#CCCOC(=O)OCCl

29
C12H14FNO
C 0.311 -1.110 -1.136
H 0.901 3.153 0.943
H 0.019 -0.302 1.276
F 3.772 -3.307 -1.477
H -0.422 3.546 -0.171
C -0.693 1.170 -0.813
H -2.862 1.662 1.054
H 3.405 -0.997 -2.565
C -0.330 0.682 1.589
N -0.390 1.572 0.451
C -2.783 1.079 1.962
C 1.390 -0.625 -1.877
C -0.966 -0.310 -1.024
H -1.524 -0.368 -1.957
H -0.757 3.301 1.560
O -0.725 1.946 -1.758
C 2.640 -2.591 -1.367
H 0.442 1.064 2.263
C 2.562 -1.361 -1.996
H 1.694 -4.070 -0.151
C 1.593 -3.106 -0.627
H -1.568 -0.027 3.261
H 1.309 0.338 -2.364
C -0.151 2.979 0.713
H -1.593 -0.715 -0.230
H -0.401 -2.742 0.061
C 0.429 -2.353 -0.516
C -1.623 0.551 2.345
H -3.678 0.941 2.550

Structure: C=CCN(C)C(=O)Cc1ccc(F)cc1

20
C10H7NO2
C -1.255 -0.245 0.055
H 1.135 0.665 3.914
C 1.738 1.893 0.974
C -0.152 0.438 0.799
C -0.014 0.194 2.163
H -2.356 -0.396 -1.736
C -1.405 0.039 -1.433
H -0.696 -0.480 2.660
C -0.295 -0.594 -2.249
H 0.702 1.533 -0.866
H 2.453 2.570 0.527
C 0.746 1.309 0.190
C -0.216 -2.042 -2.172
C -0.189 -3.242 -2.058
H -0.150 -4.301 -1.968
O -2.009 -1.006 0.617
H -1.396 1.108 -1.633
O 0.477 0.055 -2.918
C 1.006 0.831 2.853
N 1.876 1.671 2.281

Structure: C#CC(=O)CC(=O)c1ccncc1

16
C6H7NO2
N 3.551 0.132 -3.165
C 2.685 0.097 -2.397
C -1.309 -0.013 1.396
H 0.024 -0.420 3.002
H 1.882 0.265 -0.409
C 1.626 0.060 -1.437
O -0.336 0.012 0.456
H 0.142 -0.419 -2.839
C 0.370 -0.217 -1.800
C -0.751 0.300 2.750
H -1.250 -1.261 -0.891
H -1.551 0.445 -1.159
H -0.294 1.287 2.737
H -1.547 0.266 3.484
O -2.457 -0.258 1.140
C -0.785 -0.275 -0.866

Structure: CC(=O)OC/C=C/C#N